Conformers of N[C@H]1CC=CCC1, computed (isolated molecules, atoms numbered as in the SMILES, hydrogens last, from a machine-learned potential, ±0.004 eV)

conformer	shape	relative energy (eV)
1	H8-N1-C2-C3 59°	0.000
2	H8-N1-C2-C3 179°	0.005
3	H8-N1-C2-C3 -174°	0.029
4	H8-N1-C2-C3 177°	0.053